Conformers, calculated (isolated molecules, atoms numbered as in the SMILES, hydrogens last, machine-learned potential, ±0.004 eV)

COS(=O)(=O)OCN:

conformer	shape	energy above the lowest (eV)
1	C1-O2-S3-O4 62°; O2-S3-O6-C7 -73°; S3-O6-C7-N8 -179°; O6-C7-N8-H14 -62°	0.000
2	C1-O2-S3-O4 42°; O2-S3-O6-C7 176°; S3-O6-C7-N8 180°; O6-C7-N8-H14 -62°	0.019
3	C1-O2-S3-O4 66°; O2-S3-O6-C7 180°; S3-O6-C7-N8 -179°; O6-C7-N8-H14 -63°	0.090
4	C1-O2-S3-O4 174°; O2-S3-O6-C7 -74°; S3-O6-C7-N8 171°; O6-C7-N8-H14 109°	0.113
5	C1-O2-S3-O4 43°; O2-S3-O6-C7 176°; S3-O6-C7-N8 -178°; O6-C7-N8-H14 116°	0.160

COS(=O)(=O)OCO:

conformer	shape	energy above the lowest (eV)
1	C1-O2-S3-O4 40°; O2-S3-O6-C7 -77°; S3-O6-C7-O8 -81°; O6-C7-O8-H14 70°; hydrogen bond O8-H···O5 2.16 Å	0.000
2	C1-O2-S3-O4 -178°; O2-S3-O6-C7 89°; S3-O6-C7-O8 -65°; O6-C7-O8-H14 80°	0.026
3	C1-O2-S3-O4 -67°; O2-S3-O6-C7 -80°; S3-O6-C7-O8 -80°; O6-C7-O8-H14 70°; hydrogen bond O8-H···O5 2.17 Å	0.058
4	C1-O2-S3-O4 41°; O2-S3-O6-C7 -73°; S3-O6-C7-O8 166°; O6-C7-O8-H14 73°	0.128
5	C1-O2-S3-O4 -177°; O2-S3-O6-C7 -170°; S3-O6-C7-O8 -175°; O6-C7-O8-H14 72°	0.188

COS(=O)(=O)OCP(C)C:

conformer	shape	energy above the lowest (eV)
1	C1-O2-S3-O4 -175°; O2-S3-O6-C7 70°; S3-O6-C7-P8 -176°; O6-C7-P8-C9 -51°	0.000
2	C1-O2-S3-O4 -74°; O2-S3-O6-C7 -71°; S3-O6-C7-P8 -174°; O6-C7-P8-C9 52°	0.053
3	C1-O2-S3-O4 173°; O2-S3-O6-C7 174°; S3-O6-C7-P8 176°; O6-C7-P8-C9 50°	0.062
4	C1-O2-S3-O4 173°; O2-S3-O6-C7 177°; S3-O6-C7-P8 -179°; O6-C7-P8-C9 -51°	0.063
5	C1-O2-S3-O4 42°; O2-S3-O6-C7 -72°; S3-O6-C7-P8 166°; O6-C7-P8-C9 72°	0.066

COS(=O)(=O)OCSC:

conformer	shape	energy above the lowest (eV)
1	C1-O2-S3-O4 -175°; O2-S3-O6-C7 72°; S3-O6-C7-S8 -166°; O6-C7-S8-C9 -69°	0.000
2	C1-O2-S3-O4 -70°; O2-S3-O6-C7 -71°; S3-O6-C7-S8 -131°; O6-C7-S8-C9 73°	0.060
3	C1-O2-S3-O4 174°; O2-S3-O6-C7 -179°; S3-O6-C7-S8 -161°; O6-C7-S8-C9 73°	0.070
4	C1-O2-S3-O4 -72°; O2-S3-O6-C7 -73°; S3-O6-C7-S8 174°; O6-C7-S8-C9 -70°	0.072
5	C1-O2-S3-O4 -70°; O2-S3-O6-C7 174°; S3-O6-C7-S8 168°; O6-C7-S8-C9 -71°	0.149